Vibrations (computed, gas phase, harmonic)

**N#C[C@@H](F)Cc1ccncc1, C8H7FN2**

Vibrational wavenumbers, cm⁻¹: 35, 69, 88, 160, 240, 277, 321, 343, 383, 501, 557, 571, 620, 678, 755, 808, 836, 862, 886, 982, 999, 1006, 1009, 1087, 1093, 1095, 1111, 1187, 1238, 1246, 1271, 1320, 1367, 1377, 1387, 1447, 1497, 1533, 1613, 1649, 2299, 3068, 3083, 3128, 3172, 3179, 3189, 3199
Zero-point energy: 3.709 eV
Entropy at 298.15 K (vibrations below 60 cm^-1 counted as 60): 406.9 J/(mol K)
Rotational constants (GHz): 2.262, 0.693, 0.579

**C#C[C@@H](COC1CCCCC1)CO[C@@H]1CCO[C@@H]1O, C15H24O4**

Vibrational wavenumbers, cm⁻¹: 9, 15, 31, 37, 45, 52, 93, 109, 122, 145, 184, 208, 226, 234, 263, 286, 317, 335, 382, 398, 417, 440, 468, 481, 502, 512, 554, 572, 637, 650, 657, 662, 695, 787, 804, 820, 827, 848, 861, 879, 890, 892, 930, 939, 950, 956, 974, 1013, 1018, 1047, 1049, 1055, 1057, 1097, 1106, 1114, 1126, 1134, 1142, 1159, 1166, 1175, 1177, 1192, 1222, 1241, 1252, 1268, 1275, 1295, 1300, 1307, 1309, 1312, 1335, 1357, 1363, 1367, 1370, 1373, 1379, 1390, 1394, 1399, 1400, 1402, 1430, 1440, 1474, 1478, 1485, 1488, 1492, 1496, 1509, 1521, 1525, 1532, 2176, 2980, 2986, 3000, 3012, 3027, 3033, 3035, 3037, 3041, 3044, 3050, 3053, 3064, 3074, 3075, 3078, 3080, 3083, 3086, 3092, 3112, 3123, 3461, 3751
Zero-point energy: 10.269 eV
Entropy at 298.15 K (vibrations below 60 cm^-1 counted as 60): 599.3 J/(mol K)
Rotational constants (GHz): 0.811, 0.153, 0.148

**C#C[C@@H](COC1CCCCC1)CO[C@@H]1CCO[C@H]1O, C15H24O4**

Vibrational wavenumbers, cm⁻¹: 9, 23, 40, 56, 66, 70, 95, 111, 115, 158, 184, 227, 236, 243, 264, 267, 290, 306, 331, 351, 405, 419, 450, 454, 462, 485, 548, 557, 587, 641, 656, 659, 717, 796, 799, 809, 845, 862, 868, 902, 913, 931, 940, 944, 950, 958, 977, 981, 1042, 1048, 1056, 1064, 1072, 1089, 1093, 1100, 1107, 1126, 1138, 1153, 1165, 1176, 1183, 1206, 1222, 1233, 1251, 1255, 1280, 1286, 1290, 1291, 1318, 1321, 1337, 1342, 1354, 1356, 1362, 1368, 1372, 1387, 1387, 1400, 1405, 1406, 1424, 1440, 1457, 1483, 1487, 1492, 1494, 1500, 1512, 1516, 1521, 1533, 2175, 2979, 3016, 3018, 3019, 3021, 3025, 3026, 3032, 3047, 3059, 3060, 3069, 3076, 3076, 3077, 3081, 3082, 3087, 3090, 3092, 3108, 3151, 3464, 3836
Zero-point energy: 10.267 eV
Entropy at 298.15 K (vibrations below 60 cm^-1 counted as 60): 599.7 J/(mol K)
Rotational constants (GHz): 0.429, 0.285, 0.200

**C#C[C@@H](COC1CCCCC1)CO[C@H]1CCO[C@@H]1O, C15H24O4**

Vibrational wavenumbers, cm⁻¹: 11, 14, 24, 40, 49, 69, 88, 109, 142, 157, 216, 222, 230, 237, 244, 290, 325, 334, 348, 354, 406, 418, 451, 453, 480, 488, 550, 581, 586, 596, 642, 658, 682, 746, 798, 809, 848, 862, 881, 903, 912, 927, 944, 954, 966, 982, 986, 991, 1039, 1048, 1061, 1068, 1078, 1089, 1095, 1107, 1126, 1130, 1145, 1165, 1168, 1178, 1186, 1220, 1221, 1239, 1255, 1258, 1279, 1283, 1290, 1292, 1316, 1319, 1325, 1341, 1348, 1359, 1368, 1372, 1377, 1386, 1386, 1398, 1404, 1406, 1423, 1440, 1454, 1488, 1491, 1492, 1494, 1500, 1513, 1516, 1523, 1528, 2174, 2959, 3012, 3015, 3018, 3020, 3025, 3028, 3033, 3034, 3038, 3046, 3062, 3065, 3075, 3077, 3078, 3079, 3082, 3085, 3090, 3132, 3140, 3463, 3827
Zero-point energy: 10.269 eV
Entropy at 298.15 K (vibrations below 60 cm^-1 counted as 60): 599.6 J/(mol K)
Rotational constants (GHz): 0.587, 0.165, 0.142